Conformers (computed, gas phase, atoms numbered as in the SMILES, hydrogens last, machine-learned potential, ±0.1 kcal/mol):

**C=C/C=C/[C@H](C=O)Oc1ccccc1**

| conformer | shape | ΔE (kcal/mol) |
| --- | --- | --- |
| 1 | C1-C2-C3-C4 -178°; C3-C4-C5-C6 115°; C4-C5-C6-O7 86°; C4-C5-O8-C9 -171°; C5-O8-C9-C10 178° | 0.00 |
| 2 | C1-C2-C3-C4 -178°; C3-C4-C5-C6 114°; C4-C5-C6-O7 75°; C4-C5-O8-C9 -83°; C5-O8-C9-C10 -172° | 0.07 |
| 3 | C1-C2-C3-C4 180°; C3-C4-C5-C6 -100°; C4-C5-C6-O7 79°; C4-C5-O8-C9 -75°; C5-O8-C9-C10 -179° | 1.21 |
| 4 | C1-C2-C3-C4 -179°; C3-C4-C5-C6 -96°; C4-C5-C6-O7 79°; C4-C5-O8-C9 -74°; C5-O8-C9-C10 -179° | 1.22 |
| 5 | C1-C2-C3-C4 180°; C3-C4-C5-C6 -97°; C4-C5-C6-O7 81°; C4-C5-O8-C9 -72°; C5-O8-C9-C10 -4° | 1.22 |

**C=C/C=C\[C@H](C=O)Oc1ccccc1**

| conformer | shape | ΔE (kcal/mol) |
| --- | --- | --- |
| 1 | C1-C2-C3-C4 -178°; C3-C4-C5-C6 -80°; C4-C5-C6-O7 98°; C4-C5-O8-C9 -171°; C5-O8-C9-C10 -1° | 0.00 |
| 2 | C1-C2-C3-C4 -177°; C3-C4-C5-C6 -83°; C4-C5-C6-O7 89°; C4-C5-O8-C9 -74°; C5-O8-C9-C10 1° | 0.25 |
| 3 | C1-C2-C3-C4 179°; C3-C4-C5-C6 99°; C4-C5-C6-O7 84°; C4-C5-O8-C9 -78°; C5-O8-C9-C10 7° | 1.12 |
| 4 | C1-C2-C3-C4 -179°; C3-C4-C5-C6 87°; C4-C5-C6-O7 95°; C4-C5-O8-C9 -170°; C5-O8-C9-C10 -3° | 1.36 |

**C=C[C@H](S/C=C/C(C)=O)c1cccs1**

| conformer | shape | ΔE (kcal/mol) |
| --- | --- | --- |
| 1 | C1-C2-C3-S4 -114°; C2-C3-S4-C5 59°; C3-S4-C5-C6 177°; C5-C6-C7-C8 -179°; C2-C3-C10-C11 -117° | 0.00 |
| 2 | C1-C2-C3-S4 -108°; C2-C3-S4-C5 -168°; C3-S4-C5-C6 -176°; C5-C6-C7-C8 0°; C2-C3-C10-C11 -117° | 0.12 |
| 3 | C1-C2-C3-S4 -117°; C2-C3-S4-C5 -73°; C3-S4-C5-C6 164°; C5-C6-C7-C8 0°; C2-C3-C10-C11 -11° | 0.21 |
| 4 | C1-C2-C3-S4 -116°; C2-C3-S4-C5 58°; C3-S4-C5-C6 171°; C5-C6-C7-C8 1°; C2-C3-C10-C11 -121° | 0.22 |
| 5 | C1-C2-C3-S4 -114°; C2-C3-S4-C5 60°; C3-S4-C5-C6 174°; C5-C6-C7-C8 -179°; C2-C3-C10-C11 70° | 0.25 |

**O=S(=O)(c1cccnn1)c1nccc2ncccc12**

| conformer | shape | ΔE (kcal/mol) |
| --- | --- | --- |
| 1 | O1-S2-C4-C5 -126°; O1-S2-C10-N11 -149° | 0.00 |
| 2 | O1-S2-C4-C5 -126°; O1-S2-C10-N11 -155° | 0.00 |
| 3 | O1-S2-C4-C5 127°; O1-S2-C10-N11 -154° | 0.43 |
| 4 | O1-S2-C4-C5 -125°; O1-S2-C10-N11 160° | 0.47 |
| 5 | O1-S2-C4-C5 -75°; O1-S2-C10-N11 -6° | 2.59 |

**Cc1cc(/C=N\O)c(Br)c2cncc(NC(=O)c3cccnc3)c12**

| conformer | shape | ΔE (kcal/mol) |
| --- | --- | --- |
| 1 | C3-C4-C5-N6 -43°; C5-N6-O7-H30 -177°; C13-C14-N15-C16 103°; C14-N15-C16-O17 10°; N15-C16-C18-C19 163° | 0.00 |
| 2 | C3-C4-C5-N6 -42°; C5-N6-O7-H30 -177°; C13-C14-N15-C16 -104°; C14-N15-C16-O17 -10°; N15-C16-C18-C19 -161° | 0.05 |
| 3 | C3-C4-C5-N6 -42°; C5-N6-O7-H30 -177°; C13-C14-N15-C16 -42°; C14-N15-C16-O17 0°; N15-C16-C18-C19 161° | 0.56 |
| 4 | C3-C4-C5-N6 42°; C5-N6-O7-H30 176°; C13-C14-N15-C16 102°; C14-N15-C16-O17 10°; N15-C16-C18-C19 -24° | 0.93 |
| 5 | C3-C4-C5-N6 -42°; C5-N6-O7-H30 -176°; C13-C14-N15-C16 -45°; C14-N15-C16-O17 2°; N15-C16-C18-C19 -25° | 1.49 |

**N#Cc1ccc(C=C=Cc2ccc(F)cc2)cc1**

| conformer | shape | ΔE (kcal/mol) |
| --- | --- | --- |
| 1 | C5-C6-C7-C8 -179°; C8-C9-C10-C11 4° | 0.00 |
| 2 | C5-C6-C7-C8 -6°; C8-C9-C10-C11 179° | 0.02 |